# Conformers of O=S(=O)(c1ccccn1)c1nnc2cccnc2n1 (calculated, gas phase, atoms numbered as in the SMILES, hydrogens last, ±0.4 kJ/mol)

conformer: shape, relative energy (kJ/mol)
1: O1-S2-C4-C5 16°; O1-S2-C10-N11 67°, 0.00
2: O1-S2-C4-C5 126°; O1-S2-C10-N11 -31°, 0.95